Calculated conformers of COCNc1cccc(O)c1 (isolated molecules, atoms numbered as in the SMILES, hydrogens last, ±0.4 kJ/mol)

conformer: shape, ΔE (kJ/mol)
1: C1-O2-C3-N4 -63°; O2-C3-N4-C5 -81°; C3-N4-C5-C6 -157°; C8-C9-O10-H21 -180°, 0.0
2: C1-O2-C3-N4 -63°; O2-C3-N4-C5 -82°; C3-N4-C5-C6 22°; C8-C9-O10-H21 0°, 0.9
3: C1-O2-C3-N4 -62°; O2-C3-N4-C5 -61°; C3-N4-C5-C6 -8°; C8-C9-O10-H21 -1°, 0.9
4: C1-O2-C3-N4 -62°; O2-C3-N4-C5 -61°; C3-N4-C5-C6 174°; C8-C9-O10-H21 0°, 0.9
5: C1-O2-C3-N4 -176°; O2-C3-N4-C5 67°; C3-N4-C5-C6 -170°; C8-C9-O10-H21 0°, 4.1